# Reaction energies, calculated (gas phase, 298.15 K, ±3 kJ/mol)

reaction: type; reaction enthalpy (kJ/mol); ΔG (kJ/mol)
CN(C)C1NC1C(=O)O + CN = CNC(=O)C1NC1N(C)C + O: condensation of the acid with methylamine; -35.4; -33.3
CC(=O)CC=Cc1cccc(OC(C)=O)c1 + C = CC=O + CCC=Cc1cccc(OC(C)=O)c1: exchange of groups with methane; 42.4; 29.6
CC(=O)OCSCN(C)C + C = CC + CN(C)CSCOC=O: exchange of groups with methane; 45.9; 43.6
CSc1ccc(-c2ccccc2)nc1 + ClCl = CSc1ccc(-c2ccccc2Cl)nc1 + Cl: chlorination of the aromatic ring; -113.6; -110.4
CC(=O)NC(C)CCC(C)C + ClCl = CC(=O)NC(C)CCC(C)CCl + Cl: chlorination of a saturated carbon; -123.7; -119.3
C#CCN1C=CNC=C1 + ClCl = C#CC(Cl)N1C=CNC=C1 + Cl: chlorination of a saturated carbon; -130.8; -128.4
CC(=O)OC(=O)CCC(=O)CC(=O)O + [H][H] = CC(=O)OC(=O)CCC(O)CC(=O)O: hydrogenation of the C=O bond; -72.1; -29.5
CC(C)C1CN(C(C)(C)C)CCO1 + ClCl = CC(CCl)C1CN(C(C)(C)C)CCO1 + Cl: chlorination of a saturated carbon; -120.2; -116.4